Calculated acidities of COCSSCC=O (gas phase, 298.15 K, machine-learned potential, ±0.5 kcal/mol)

ion formed     atom  deprotonation enthalpy (kcal/mol)
COCSS[CH-]C=O  C     342.8